Computed positions (Å), displacements from the relaxed shape (Å), forces (eV/Å, ±0.009) and work on the way back, half of force times distance (eV), distorted molecules. Atoms in the order of the SMILES, hydrogens last

**FC(F)(F)c1ccc([C@H]2CC[C@H]2[C@@H]2CO2)cc1**

30
positions, displacements, forces, work
F 1.378 2.000 -4.569 0.000 0.000 0.000 -0.006 0.003 0.000 0.000
C 0.386 1.135 -4.334 0.000 0.000 0.000 0.009 0.000 0.018 0.000
F -0.676 1.542 -5.039 0.000 0.000 0.000 -0.007 0.006 -0.001 0.000
F 0.767 -0.041 -4.858 0.000 0.000 0.000 0.001 -0.008 -0.003 0.000
C 0.077 1.015 -2.872 0.000 0.000 0.000 -0.012 -0.008 -0.006 0.000
C 1.085 1.202 -1.932 0.000 0.000 0.000 0.029 0.019 -0.023 0.000
C 0.808 1.039 -0.583 0.000 0.000 0.000 -0.041 -0.004 -0.008 0.000
C -0.472 0.679 -0.155 0.000 0.000 0.000 0.145 0.056 -0.014 0.000
C -0.778 0.523 1.304 0.000 0.000 0.000 0.992 0.078 -0.408 0.000
C -1.802 -0.485 1.730 0.099 -0.042 -0.018 -4.945 2.115 0.894 0.297
C -1.039 -0.810 2.975 0.000 0.000 0.000 0.888 -0.536 0.386 0.000
C 0.203 -0.246 2.241 0.000 0.000 0.000 0.771 0.206 0.303 0.000
C 1.000 -1.324 1.574 0.000 0.000 0.000 0.015 0.027 0.022 0.000
C 2.154 -1.913 2.248 0.000 0.000 0.000 0.008 0.018 0.012 0.000
O 2.331 -0.982 1.175 0.000 0.000 0.000 0.002 -0.013 -0.008 0.000
C -1.469 0.491 -1.111 0.000 0.000 0.000 -0.033 -0.016 -0.006 0.000
C -1.203 0.659 -2.464 0.000 0.000 0.000 0.040 0.010 -0.004 0.000
H 2.080 1.473 -2.255 0.000 0.000 0.000 -0.015 -0.005 0.006 0.000
H 1.599 1.166 0.142 0.000 0.000 0.000 0.009 0.003 0.009 0.000
H -0.959 1.507 1.740 0.000 0.000 0.000 -0.155 -0.096 0.043 0.000
H -2.888 -0.024 1.928 0.000 0.000 0.000 2.068 -0.957 -0.449 0.000
H -1.991 -1.282 1.059 0.000 0.000 0.000 0.310 -0.888 -0.664 0.000
H -1.293 -0.209 3.845 0.000 0.000 0.000 -0.140 0.038 -0.138 0.000
H -0.999 -1.859 3.265 0.000 0.000 0.000 0.076 0.005 0.068 0.000
H 0.883 0.369 2.831 0.000 0.000 0.000 0.045 -0.024 -0.004 0.000
H 0.475 -1.935 0.846 0.000 0.000 0.000 -0.011 -0.021 -0.016 0.000
H 2.437 -1.538 3.225 0.000 0.000 0.000 -0.007 -0.009 -0.014 0.000
H 2.452 -2.929 2.023 0.000 0.000 0.000 -0.003 0.005 -0.005 0.000
H -2.466 0.213 -0.798 0.000 0.000 0.000 -0.014 0.001 0.009 0.000
H -1.983 0.518 -3.197 0.000 0.000 0.000 -0.018 -0.004 -0.003 0.000

Sum of the work: 0.297 eV. Energy above the relaxed shape: 0.314 eV

**CC(C)[C@H](Cl)CP(C)C**

25
positions, displacements, forces, work
C -0.772 -1.160 2.030 -0.130 0.032 -0.052 4.752 -1.282 1.532 0.369
C 0.069 0.118 1.677 -0.055 0.064 0.017 -0.370 -3.360 -4.414 0.135
C 0.435 0.930 2.745 0.008 -0.016 -0.112 1.150 1.775 6.071 0.350
C -0.389 0.885 0.444 0.174 0.055 -0.095 -6.907 -6.557 1.127 0.835
Cl -2.321 1.492 1.078 -0.194 -0.049 -0.036 1.753 0.012 -0.624 0.159
C -0.822 0.046 -0.821 0.030 0.013 -0.100 1.326 -4.134 4.755 0.245
P 0.737 -0.799 -1.564 0.091 -0.026 -0.106 -2.968 -1.691 2.210 0.230
C 1.450 0.715 -1.959 -0.073 -0.012 0.098 1.053 0.901 -5.440 0.310
C -0.126 -1.434 -3.067 -0.004 -0.126 -0.030 1.259 5.032 -0.760 0.308
H -1.636 -0.950 2.560 0.003 -0.021 0.127 -2.125 0.446 0.160 -0.002
H -0.756 -1.968 1.273 -0.018 -0.063 0.009 -0.614 0.903 0.198 0.022
H -0.130 -1.689 2.901 -0.013 0.003 0.006 -1.073 1.097 -1.732 -0.003
H 1.019 -0.228 1.273 -0.059 0.040 0.046 0.427 -0.779 -0.296 0.035
H -0.410 1.164 3.364 0.082 -0.070 -0.003 -0.901 0.788 -0.028 0.064
H 1.041 0.466 3.613 -0.018 0.048 0.044 -0.321 -0.010 -1.822 0.037
H 0.958 1.848 2.529 0.015 -0.009 -0.023 0.043 0.302 -0.423 -0.004
H 0.059 1.723 0.331 0.017 0.020 0.035 2.877 5.646 -1.088 -0.062
H -1.553 -0.856 -0.415 0.020 -0.101 0.083 1.733 2.443 -1.030 0.149
H -1.341 0.590 -1.502 -0.033 -0.101 -0.038 -1.303 1.769 -2.071 0.028
H 0.825 1.366 -2.665 -0.031 -0.032 -0.066 0.567 -0.363 1.521 0.053
H 2.240 0.382 -2.696 -0.093 -0.041 0.023 -0.134 0.560 0.643 -0.002
H 1.978 1.185 -1.191 0.012 -0.080 0.028 0.389 0.902 1.220 0.017
H 0.647 -1.752 -3.719 -0.003 -0.053 -0.020 0.395 -0.443 -0.957 -0.021
H -0.714 -0.546 -3.515 -0.075 -0.058 0.023 0.992 -1.308 0.296 -0.004
H -0.807 -2.149 -2.879 0.027 -0.039 -0.037 -2.000 -2.645 0.953 -0.007

Sum of the work: 3.242 eV. Energy above the relaxed shape: 3.335 eV

**CP(C)C[C@H](N)Oc1ccccc1**

29
positions, displacements, forces, work
C 1.082 1.963 0.158 0.000 0.000 0.000 1.043 -0.298 -1.308 0.000
P 2.799 0.342 -0.176 0.396 -0.374 -0.077 -4.248 4.395 0.960 1.700
C 3.334 0.962 1.464 0.000 0.000 0.000 1.294 -1.134 0.100 0.000
C 1.516 -0.836 0.393 0.000 0.000 0.000 1.003 -1.407 -0.066 0.000
C 0.805 -1.520 -0.764 0.000 0.000 0.000 -0.085 -0.013 -0.008 0.000
N 1.740 -1.927 -1.758 0.000 0.000 0.000 -0.022 -0.024 -0.002 0.000
O -0.159 -0.619 -1.360 0.000 0.000 0.000 0.049 -0.082 0.003 0.000
C -1.342 -0.395 -0.727 0.000 0.000 0.000 0.029 0.008 0.027 0.000
C -1.756 -1.023 0.447 0.000 0.000 0.000 0.006 0.017 -0.039 0.000
C -3.003 -0.711 0.989 0.000 0.000 0.000 -0.006 -0.017 0.035 0.000
C -3.835 0.218 0.384 0.000 0.000 0.000 0.018 0.014 -0.044 0.000
C -3.412 0.845 -0.788 0.000 0.000 0.000 0.023 -0.042 0.034 0.000
C -2.178 0.542 -1.340 0.000 0.000 0.000 -0.025 -0.014 -0.012 0.000
H 0.355 1.903 -0.648 0.000 0.000 0.000 0.140 -0.189 -0.062 0.000
H 0.567 1.820 1.111 0.000 0.000 0.000 0.514 -0.595 0.014 0.000
H 1.530 2.956 0.144 0.000 0.000 0.000 0.259 -0.156 -0.028 0.000
H 4.122 0.215 1.545 0.000 0.000 0.000 0.636 0.215 1.180 0.000
H 3.800 1.946 1.454 0.000 0.000 0.000 -0.070 -0.107 -0.338 0.000
H 2.683 0.890 2.338 0.000 0.000 0.000 -0.266 -0.123 -0.479 0.000
H 2.267 -1.531 0.776 0.000 0.000 0.000 -0.556 -0.987 0.391 0.000
H 0.818 -0.614 1.201 0.000 0.000 0.000 0.331 0.617 -0.196 0.000
H 0.265 -2.405 -0.424 0.000 0.000 0.000 -0.007 0.007 0.001 0.000
H 1.265 -2.346 -2.544 0.000 0.000 0.000 -0.012 -0.007 -0.035 0.000
H 2.271 -1.131 -2.089 0.000 0.000 0.000 -0.038 -0.102 -0.139 0.000
H -1.132 -1.747 0.946 0.000 0.000 0.000 -0.003 -0.011 0.017 0.000
H -3.317 -1.206 1.898 0.000 0.000 0.000 0.004 0.006 -0.006 0.000
H -4.797 0.453 0.814 0.000 0.000 0.000 -0.009 0.004 0.008 0.000
H -4.047 1.571 -1.274 0.000 0.000 0.000 -0.012 0.016 -0.009 0.000
H -1.839 1.014 -2.251 0.000 0.000 0.000 0.007 0.009 0.004 0.000

Sum of the work: 1.700 eV. Energy above the relaxed shape: 2.285 eV